Computed bond lengths and angles (isolated molecules, atoms numbered as in the SMILES, hydrogens last)

**C1CC[C@H]2CO[C@H]3COCN[C@@H]3[C@H]2CC1**

bond,length (Å)
C1-C2,1.525
C2-C3,1.528
C3-C4,1.535
C4-C5,1.526
C5-O6,1.418
O6-C7,1.411
C7-C8,1.515
C8-O9,1.418
O9-C10,1.404
C10-N11,1.452
N11-C12,1.458
C12-C13,1.524
C13-C14,1.534
C14-C15,1.530
C15-C1,1.529
C13-C4,1.539
C12-C7,1.520
C1-H16,1.092
C1-H17,1.094
C2-H18,1.092
C2-H19,1.094
C3-H20,1.093
C3-H21,1.092
C4-H22,1.095
C5-H23,1.098
C5-H24,1.089
C7-H25,1.098
C8-H26,1.097
C8-H27,1.087
C10-H28,1.104
C10-H29,1.087
N11-H30,1.012
C12-H31,1.105
C13-H32,1.096
C14-H33,1.092
C14-H34,1.096
C15-H35,1.094
C15-H36,1.091

angle,value (degrees)
C2-C1-C15,116.0
C1-C2-C3,115.2
C2-C3-C4,112.4
C3-C4-C5,112.6
C3-C4-C13,114.3
C5-C4-C13,109.5
C4-C5-O6,113.0
C5-O6-C7,109.5
O6-C7-C8,109.1
O6-C7-C12,110.4
C8-C7-C12,109.6
C7-C8-O9,109.7
C8-O9-C10,111.1
O9-C10-N11,110.6

**C1CC[C@H]2CO[C@H]3COCN[C@@H]3[C@@H]2CC1**

bond,length (Å)
C1-C2,1.527
C2-C3,1.527
C3-C4,1.523
C4-C5,1.518
C5-O6,1.423
O6-C7,1.419
C7-C8,1.521
C8-O9,1.415
O9-C10,1.419
C10-N11,1.439
N11-C12,1.461
C12-C13,1.546
C13-C14,1.533
C14-C15,1.538
C15-C1,1.529
C13-C4,1.545
C12-C7,1.525
C1-H16,1.093
C1-H17,1.091
C2-H18,1.094
C2-H19,1.091
C3-H20,1.093
C3-H21,1.096
C4-H22,1.096
C5-H23,1.097
C5-H24,1.089
C7-H25,1.099
C8-H26,1.087
C8-H27,1.097
C10-H28,1.096
C10-H29,1.086
N11-H30,1.013
C12-H31,1.096
C13-H32,1.095
C14-H33,1.089
C14-H34,1.093
C15-H35,1.092
C15-H36,1.092

angle,value (degrees)
C2-C1-C15,115.8
C1-C2-C3,113.7
C2-C3-C4,115.4
C3-C4-C5,110.1
C3-C4-C13,114.3
C5-C4-C13,110.5
C4-C5-O6,112.3
C5-O6-C7,114.3
O6-C7-C8,106.5
O6-C7-C12,112.2
C8-C7-C12,109.5
C7-C8-O9,111.2
C8-O9-C10,110.0
O9-C10-N11,113.8

**C1CC[C@H]2COC[C@@H]2C1**

bond,length (Å)
C1-C2,1.530
C2-C3,1.532
C3-C4,1.515
C4-C5,1.515
C5-O6,1.434
O6-C7,1.433
C7-C8,1.515
C8-C9,1.515
C9-C1,1.532
C8-C4,1.524
C1-H10,1.094
C1-H11,1.091
C2-H12,1.094
C2-H13,1.091
C3-H14,1.094
C3-H15,1.091
C4-H16,1.097
C5-H17,1.095
C5-H18,1.089
C7-H19,1.089
C7-H20,1.095
C8-H21,1.097
C9-H22,1.091
C9-H23,1.094

angle,value (degrees)
C2-C1-C9,112.5
C1-C2-C3,112.5
C2-C3-C4,108.7
C3-C4-C5,119.9
C3-C4-C8,111.0
C5-C4-C8,100.6
C4-C5-O6,105.3
C5-O6-C7,109.5
O6-C7-C8,105.2
C7-C8-C9,119.9
C7-C8-C4,100.6
C9-C8-C4,111.1
C8-C9-C1,108.6

**C1CC[C@H]2COC[C@@H]2CC1**

bond,length (Å)
C1-C2,1.532
C2-C3,1.528
C3-C4,1.517
C4-C5,1.521
C5-O6,1.428
O6-C7,1.425
C7-C8,1.521
C8-C9,1.522
C9-C10,1.534
C10-C1,1.532
C8-C4,1.530
C1-H11,1.093
C1-H12,1.091
C2-H13,1.094
C2-H14,1.091
C3-H15,1.095
C3-H16,1.093
C4-H17,1.097
C5-H18,1.090
C5-H19,1.095
C7-H20,1.096
C7-H21,1.090
C8-H22,1.096
C9-H23,1.093
C9-H24,1.093
C10-H25,1.092
C10-H26,1.092

angle,value (degrees)
C2-C1-C10,116.4
C1-C2-C3,113.0
C2-C3-C4,114.0
C3-C4-C5,114.4
C3-C4-C8,116.6
C5-C4-C8,101.4
C4-C5-O6,106.5
C5-O6-C7,109.1
O6-C7-C8,106.7
C7-C8-C9,113.4
C7-C8-C4,100.3
C9-C8-C4,114.1
C8-C9-C10,115.2
C9-C10-C1,116.5

**C1CC[C@H]2COC[C@H]2SC1**

bond,length (Å)
C1-C2,1.526
C2-C3,1.533
C3-C4,1.520
C4-C5,1.524
C5-O6,1.417
O6-C7,1.417
C7-C8,1.544
C8-S9,1.805
S9-C10,1.807
C10-C1,1.521
C8-C4,1.548
C1-H11,1.092
C1-H12,1.094
C2-H13,1.091
C2-H14,1.095
C3-H15,1.093
C3-H16,1.092
C4-H17,1.093
C5-H18,1.098
C5-H19,1.087
C7-H20,1.096
C7-H21,1.086
C8-H22,1.089
C10-H23,1.092
C10-H24,1.090

angle,value (degrees)
C2-C1-C10,115.8
C1-C2-C3,114.9
C2-C3-C4,114.8
C3-C4-C5,113.6
C3-C4-C8,118.0
C5-C4-C8,101.8
C4-C5-O6,104.8
C5-O6-C7,104.9
O6-C7-C8,106.6
C7-C8-S9,107.8
C7-C8-C4,103.4
S9-C8-C4,117.0
C8-S9-C10,100.2
S9-C10-C1,115.4